**Vibrations, computed (isolated molecules, harmonic)**

**CC(C)[C@H]1CCN(C(=O)O)C(=O)C1, C9H15NO3**

Frequencies (harmonic, cm-1): 48, 57, 93, 117, 150, 195, 231, 246, 250, 270, 305, 325, 396, 435, 467, 491, 502, 572, 618, 625, 653, 761, 788, 809, 878, 915, 922, 935, 945, 974, 995, 1030, 1047, 1062, 1121, 1150, 1188, 1189, 1207, 1218, 1248, 1277, 1284, 1309, 1334, 1349, 1367, 1374, 1403, 1411, 1419, 1430, 1452, 1470, 1494, 1495, 1507, 1516, 1517, 1526, 1539, 1692, 1849, 3000, 3014, 3032, 3037, 3040, 3049, 3058, 3098, 3106, 3108, 3112, 3114, 3115, 3138, 3192
Zero-point energy: 151.0 kcal/mol
Entropy at 298.15 K (vibrations below 60 cm^-1 counted as 60): 464.8 J/(mol K)
Rotational constants (GHz): 1.771, 0.438, 0.379

**CC(C)[C@H]1CCN(C)C(=O)C1, C9H17NO**

Frequencies (harmonic, cm-1): 49, 63, 77, 127, 164, 186, 224, 227, 249, 313, 350, 365, 388, 432, 453, 501, 540, 612, 668, 736, 822, 887, 911, 930, 948, 974, 988, 995, 1062, 1095, 1117, 1151, 1155, 1175, 1183, 1200, 1208, 1260, 1282, 1292, 1309, 1327, 1354, 1366, 1382, 1386, 1407, 1410, 1424, 1436, 1465, 1482, 1492, 1495, 1505, 1509, 1512, 1515, 1524, 1551, 1718, 2982, 2985, 3004, 3024, 3028, 3029, 3032, 3033, 3059, 3090, 3099, 3102, 3106, 3120, 3123, 3130, 3176
Zero-point energy: 158.7 kcal/mol
Entropy at 298.15 K (vibrations below 60 cm^-1 counted as 60): 451.9 J/(mol K)
Rotational constants (GHz): 2.150, 0.667, 0.532

**CC(C)[C@H]1CCN(C=O)C(=O)C1, C9H15NO2**

Frequencies (harmonic, cm-1): 42, 47, 91, 148, 162, 188, 221, 234, 265, 303, 319, 365, 381, 417, 450, 481, 505, 602, 640, 656, 800, 818, 885, 914, 930, 944, 976, 987, 1028, 1050, 1070, 1117, 1131, 1159, 1178, 1199, 1204, 1253, 1273, 1302, 1311, 1331, 1336, 1356, 1367, 1386, 1402, 1409, 1411, 1425, 1440, 1466, 1492, 1496, 1506, 1513, 1525, 1529, 1749, 1770, 2987, 3006, 3025, 3030, 3031, 3034, 3043, 3102, 3104, 3107, 3109, 3120, 3120, 3126, 3130
Zero-point energy: 147.3 kcal/mol
Entropy at 298.15 K (vibrations below 60 cm^-1 counted as 60): 455.6 J/(mol K)
Rotational constants (GHz): 1.898, 0.533, 0.430